## Isomers (calculated, isolated molecules, 298.15 K)

### C10H16O2 (±0.9 kJ/mol)

isomer	enthalpy above the lowest of these (kJ/mol)
O=CC[C@H](C[C@@H]1CO1)C1CCC1	0
O=CC[C@H](C[C@H]1CO1)C1CCC1	1

### C12H15NO3S (±3 kJ/mol)

isomer	enthalpy above the lowest of these (kJ/mol)
CC(=O)Nc1cccc(/C=C/CS(C)(=O)=O)c1	0
CC(=O)NC/C=C\c1cccc(S(C)(=O)=O)c1	10
CS(=O)(=O)CNC(=O)c1cccc(C2CC2)c1	45
CS(=O)(=O)[C@H](NC(=O)c1ccccc1)C1CC1	46
CS(=O)(=O)c1cccc(C(=O)NCC2CC2)c1	60

### C10H12N2O2 (±3 kJ/mol)

isomer	enthalpy above the lowest of these (kJ/mol)
CC(=O)NCC(=O)c1cccc(N)c1	0
NCCC(=O)c1cccc(C(N)=O)c1	9
NCc1cccc(C(=O)CC(N)=O)c1	13
CC(=O)Nc1cccc(C(=O)CN)c1	23

### C9H15FN4 (±3 kJ/mol)

isomer	enthalpy above the lowest of these (kJ/mol)
F[C@]1(NCn2ccnc2)CCCCN1	0
CNCN(c1cncc(F)n1)C(C)C	59

### C8H8O (±0.8 kJ/mol)

isomer	enthalpy above the lowest of these (kJ/mol)
O=C[C@H]1[C@@H]2C=CC=C[C@H]12	0
O=C[C@@H]1[C@@H]2C=CC=C[C@H]12	16

### C14H11N3O5S2 (±4 kJ/mol)

isomer	enthalpy above the lowest of these (kJ/mol)
CS(=O)(=O)c1nc(Cc2ccno2)c(OC(=O)c2ccncc2)s1	0
O=S(=O)(Nc1ccccc1)c1ccnnc1S(=O)(=O)c1ccco1	96

### C11H15NO2 (±1 kJ/mol)

isomer	enthalpy above the lowest of these (kJ/mol)
CN(/C=C/CO)COc1ccccc1	0
CN(/C=C\CO)COc1ccccc1	16

### C16H24O4 (±1.3 kJ/mol)

isomer	enthalpy above the lowest of these (kJ/mol)
O=C(C[C@@]12COCC[C@H]1CCOC2)[C@H]1OCC[C@H]2C[C@H]21	0
O=C(C[C@@]12COCC[C@H]1CCOC2)[C@H]1OCC[C@@H]2C[C@@H]21	8